Computed electron affinities of radicals (isolated molecules, 298.15 K, machine-learned potential, ±0.5 kcal/mol):

| radical | anion | electron affinity (kcal/mol) |
| --- | --- | --- |
| CCC(C)(C)[N]C(C)=O | CCC(C)(C)[N-]C(C)=O | 62.1 |
| [CH2]C(=O)NC(C)(C)CC | [CH2-]C(=O)NC(C)(C)CC | 36.2 |
| CCC(C)(C)[S] | CCC(C)(C)[S-] | 49.4 |
| [CH2]S(=O)(=O)C(C)(C)CC | [CH2-]S(=O)(=O)C(C)(C)CC | 52.1 |
| [CH2]S(=O)C(C)(C)CC | [CH2-]S(=O)C(C)(C)CC | 40.0 |